A relaxed molecule: computed positions (Å); atoms in no particular order

atom  x (Å)   y (Å)   z (Å)
H1    1.231   -1.896  0.160
C2    0.417   -1.727  -0.544
C3    0.576   0.931   0.175
S4    0.621   -0.118  -1.312
H5    0.472   -2.449  -1.355
H6    0.851   1.919   -0.189
H7    -1.576  1.094   0.051
H8    -0.547  -1.781  -0.049
Cl9   -0.907  2.393   1.886
O10   -0.635  0.174   -2.046
F11   -1.031  -0.133  1.531
H12   1.320   0.594   0.896
C13   -0.793  0.997   0.798

Bonds of each atom but hydrogen, with their lengths:
C2: H1 1.089, S4 1.795, H5 1.087, H8 1.085
C3: S4 1.820, H6 1.088, H12 1.089, C13 1.506
S4: C2 1.795, C3 1.820, O10 1.484
Cl9: C13 1.774
O10: S4 1.484
F11: C13 1.368
C13: C3 1.506, H7 1.087, Cl9 1.774, F11 1.368

Double bond: S4=O10

SMILES: C[S@@](=O)C[C@@H](F)Cl

Atoms in the order of the SMILES: C2, S4, O10, C3, C13, F11, Cl9